Computed proton affinities (gas phase, 298.15 K, ±0.5 kcal/mol)

**COC1CCCC(C#N)C1**

| ion formed | atom | proton affinity (kcal/mol) |
| --- | --- | --- |
| COC1CCCC(C#[NH+])C1 | N | 196.9 |
| C[OH+]C1CCCC(C#N)C1 | O | 196.3 |

**C#CCC(=O)CC(F)(F)F**

| ion formed | atom | proton affinity (kcal/mol) |
| --- | --- | --- |
| C#CCC(=[OH+])CC(F)(F)F | O | 189.1 |

**FC(F)(F)c1cnc[nH]1**

| ion formed | atom | proton affinity (kcal/mol) |
| --- | --- | --- |
| FC(F)(F)c1c[nH+]c[nH]1 | N | 215.4 |

**C=CC1CCN(Br)C(=O)C1**

| ion formed | atom | proton affinity (kcal/mol) |
| --- | --- | --- |
| C=CC1CCN(Br)C(=[OH+])C1 | O | 214.4 |

**N#Cc1cc(C(F)F)on1**

| ion formed | atom | proton affinity (kcal/mol) |
| --- | --- | --- |
| N#Cc1cc(C(F)F)o[nH+]1 | N | 183.0 |
| [NH+]#Cc1cc(C(F)F)on1 | N | 178.2 |

**COCOC(=O)NCO**

| ion formed | atom | proton affinity (kcal/mol) |
| --- | --- | --- |
| COCOC(=[OH+])NCO | O | 208.9 |
| COC[OH+]C(=O)NCO | O | 184.0 |

**N=C(S)CC1CO1**

| ion formed | atom | proton affinity (kcal/mol) |
| --- | --- | --- |
| [NH2+]=C(S)CC1CO1 | N | 223.1 |
| N=C([SH2+])CC1CO1 | S | 187.3 |